**Geometry (computed, isolated molecules, Å, at the energy minimum)**

22
C5H11BO4S
H 0.7379 -1.7695 2.0931
H 3.1924 0.2639 -0.7696
O 0.4538 0.2802 1.9885
H -2.8010 -0.2297 -1.8610
H 2.8186 -0.5613 1.4673
O -3.0938 -0.1727 -0.9402
H -0.0239 -1.2014 0.6079
C 2.0957 -0.8628 0.7061
C 0.7352 -0.9591 1.3600
O -2.3493 0.5632 1.1632
H -0.5017 0.3746 2.0593
H -3.1826 0.1694 1.4352
H 2.3901 -1.8491 0.3443
C -0.8612 1.1079 -0.8172
H -1.1738 2.0390 -1.3001
O -1.0594 -0.0912 -2.8520
B -2.1688 0.4634 -0.1903
H -0.1315 1.3460 -0.0531
C 2.1617 0.1399 -0.4394
H 1.8025 1.1194 -0.1361
C -0.3440 0.2335 -1.9218
S 1.3032 -0.4037 -1.9438
SMILES: O=C(CB(O)O)SCCCO

17
C8H7BrO
H -0.3190 1.1528 0.3534
H 1.5414 2.4013 3.0190
C 1.5873 -0.6244 0.8468
C -0.4904 0.2654 -0.2467
C 0.4051 -0.7339 -0.0921
C 0.2527 -1.9792 -0.8744
C -2.4272 1.4105 -1.1439
C -1.6374 0.3277 -1.1307
H -1.8512 -0.5100 -1.7759
H -3.2822 1.4720 -1.8002
H 1.6310 -1.5133 1.4789
C 1.5453 1.5419 2.3956
H -2.2330 2.2529 -0.4932
O -0.7343 -2.4251 -1.3564
H 2.5122 -0.6269 0.2688
C 1.5585 0.5620 1.6948
Br 1.9413 -2.9739 -1.1437
SMILES: C#CC/C(=C/C=C)C(=O)Br

37
C9H22BO2PSSi
H -1.1010 -0.5121 5.3871
H -1.3998 -2.6870 -2.6397
C -2.1210 -2.0353 -2.1440
C 3.0605 1.8859 0.8624
H -2.5327 -2.5776 -1.2923
H 0.1478 -0.1575 -3.5836
H 2.6521 -0.4885 -2.0287
H -1.3897 0.6731 -3.8110
H -0.8794 0.9097 1.5447
C -2.5656 0.6614 -0.7494
H -2.9337 -1.8433 -2.8461
H -2.3792 -1.5212 2.4735
H 0.8543 -1.4092 -0.9880
Si -1.3210 -0.4405 -1.6001
H -2.1194 1.6075 -0.4389
S -0.4643 -1.9443 0.9291
H 4.0553 0.4764 -1.5906
C 0.7515 0.3914 0.2392
H 0.5428 1.2970 -0.3442
H -3.3869 0.8931 -1.4297
H 1.1192 -1.1583 2.5604
C 2.9760 0.3878 -1.4695
H -0.1415 1.3954 -2.8006
C -0.6078 0.4503 -3.0831
O -2.1947 -1.2358 3.3758
B -0.8832 -0.8976 3.5053
C 0.1088 -0.8663 2.2738
H 2.8438 2.0219 1.9204
P 2.5961 0.1913 0.3194
H 0.6972 1.2259 2.2656
O -0.4123 -0.5016 4.7184
H 2.4991 1.2752 -1.8907
H 4.1341 2.0147 0.7266
C 0.1033 -0.8438 -0.4285
H 2.5391 2.6540 0.2872
C 0.1405 0.5287 1.6373
H -2.9885 0.1793 0.1325
SMILES: CP(C)[C@@H]1C[C@@H](B(O)O)S[C@H]1[Si](C)(C)C

15
C5H5NO4
O -0.3819 0.1403 -1.9959
H -1.8898 2.0198 3.4911
C -0.9535 0.8756 0.6455
N -0.2377 0.5429 2.7903
H 1.1300 -1.3794 -3.4257
H 1.2732 -2.4893 -2.0372
O -2.0105 1.9995 2.5356
C 1.3820 -1.4613 -2.3753
C 0.4777 -0.5763 -1.5815
C 0.0847 0.0055 0.6659
C -1.0942 1.1666 2.0278
H 2.4157 -1.1661 -2.2093
O 0.5383 -0.2205 1.8985
H -1.5157 1.2441 -0.1861
O 0.7818 -0.7014 -0.2435
SMILES: CC(=O)Oc1cc(O)no1